Geometry (calculated, isolated molecules, Å, at the energy minimum)

44
C14H22BFN2O4
H -1.162 -0.756 3.983
C -0.444 -1.421 -2.018
H 3.023 0.169 -3.286
H 1.289 -0.552 2.870
O -0.609 -1.997 -0.946
C 0.137 0.954 3.923
H 0.099 1.847 1.443
H -0.372 0.051 -4.155
H 1.987 1.067 2.797
O -2.343 -2.049 1.409
C -1.250 0.329 3.822
H -0.494 -3.248 -3.057
C 0.303 0.767 1.484
C -0.092 0.658 -3.301
O 0.032 -2.233 1.806
C 2.134 1.109 -0.183
H 1.699 1.743 -2.696
C -0.281 0.695 -0.822
O 2.140 -0.037 -3.598
H -0.183 1.736 -1.130
C 3.142 1.733 -0.414
H -1.258 -1.924 -3.948
H -2.280 -0.125 -0.404
C -1.561 0.555 0.048
C -1.067 0.092 1.426
C 1.350 1.085 -3.489
H -0.720 1.549 -3.303
C 0.910 0.383 0.133
H 4.032 2.284 -0.595
N -1.871 0.651 2.531
B -1.086 -1.508 1.494
H -2.372 -3.005 1.408
H 0.578 0.696 4.887
H -1.892 0.722 4.610
H 0.505 -2.015 -3.861
H 1.111 -0.689 0.118
H 0.027 2.041 3.890
N -0.292 -0.072 -2.067
F 1.403 1.817 -4.667
H -0.080 -3.181 1.719
H -2.795 0.234 2.503
H -2.031 1.532 0.169
C -0.417 -2.197 -3.311
C 1.050 0.507 2.776
SMILES: C#C[C@@H]1[C@@H](N(C[C@@H](O)F)C(C)=O)C[C@]2(B(O)O)NCCC[C@@H]12

44
C14H22BFN2O4
H -1.771 -0.333 -0.222
H -3.046 1.251 1.240
H -0.122 1.520 1.494
C 0.813 -1.057 0.564
H 1.628 -0.055 -4.075
H -1.122 -0.602 4.600
C -1.442 -0.716 3.564
C -1.397 -0.038 0.755
C 0.576 -0.011 -3.803
N 1.096 0.464 -1.447
C -2.198 0.514 3.098
O -1.292 -3.507 2.066
C -0.378 1.092 0.523
H -1.289 -2.366 -0.895
N -0.244 -0.878 2.743
C 0.902 0.379 0.010
H 0.304 -1.644 3.118
O -0.530 -1.031 -1.975
C 0.336 -0.235 -2.327
O 4.218 2.018 -2.471
F 3.882 0.595 -0.747
H -1.627 -4.350 1.750
C -0.860 2.153 -0.349
H -1.637 3.780 -1.726
C -0.532 -1.183 1.324
C 2.019 1.491 -1.898
H 1.774 0.873 0.425
O -1.508 -3.019 -0.215
H 2.004 2.320 -1.193
H -2.103 -1.591 3.514
B -1.158 -2.620 1.036
H 1.723 1.887 -2.863
H 0.030 -0.781 -4.336
C 3.440 0.983 -2.003
H 3.515 0.087 -2.624
H 0.188 0.964 -4.101
H 5.114 1.699 -2.607
H 0.900 -1.775 -0.246
H 1.633 -1.237 1.258
C -2.582 0.344 1.634
C -1.267 3.014 -1.092
H -3.093 0.658 3.705
H -1.566 1.394 3.233
H -3.331 -0.450 1.560
SMILES: C#C[C@@H]1[C@H](N(C[C@@H](O)F)C(C)=O)C[C@@]2(B(O)O)NCCC[C@@H]12

44
C14H22BFN2O4
H 0.217 2.262 -3.089
H 0.861 -4.392 -0.394
C -0.984 1.357 -0.559
H -1.728 -2.597 2.074
O -1.168 -4.318 1.109
H 0.715 -2.101 2.610
H 1.845 -3.786 -1.749
H -1.150 3.361 -3.249
N -1.490 1.812 -1.881
H 0.731 1.226 1.616
H 2.033 2.968 -0.878
H -2.221 -0.376 0.056
C -0.146 -0.536 0.736
C 0.070 3.693 -1.499
C 0.545 1.458 -0.499
C 0.987 -2.241 -0.612
H -1.591 1.008 -2.487
C -0.574 2.776 -2.532
F -0.866 -3.897 3.309
B -1.799 2.177 0.542
C 0.997 2.911 -0.544
C 0.423 -2.708 1.752
O -1.460 2.125 1.867
H -2.933 2.749 -0.817
C 2.302 0.179 0.770
C 1.568 -3.630 -0.712
H 0.622 4.478 -2.015
C 0.917 0.623 0.726
H 1.150 -3.508 1.652
H 4.467 -0.492 0.852
H 0.957 3.350 0.456
H -2.086 -4.592 1.172
H -2.083 2.623 2.402
N 0.388 -1.882 0.564
H 0.927 0.925 -1.372
C -0.924 -3.336 2.044
C -1.218 -0.143 -0.304
H 2.465 -3.709 -0.096
H -0.721 4.191 -0.935
H -0.603 -0.532 1.724
O 1.046 -1.465 -1.555
C 3.452 -0.183 0.822
H -1.043 -0.692 -1.227
O -2.899 2.863 0.150
SMILES: C#C[C@@H]1[C@H](N(C[C@@H](O)F)C(C)=O)C[C@]2(B(O)O)NCCC[C@@H]12

19
C7H8ClF3
H 0.961 -2.070 -1.030
C 0.463 0.721 -2.071
H -1.284 -1.117 -0.715
C 0.045 0.574 -0.652
C -0.993 -0.306 1.299
C 0.569 -1.838 -0.045
H -2.077 -0.212 1.263
C -0.365 1.068 1.604
F -0.517 0.339 -2.908
F 1.527 -0.046 -2.363
Cl 1.973 -1.401 0.971
H -1.080 1.759 2.049
H 0.481 0.988 2.290
H 0.482 2.536 0.071
H 0.140 -2.734 0.394
F 0.785 1.976 -2.384
C 0.110 1.540 0.262
H -0.748 -1.048 2.057
C -0.473 -0.728 -0.094
SMILES: FC(F)(F)C1=CCC[C@@H]1CCl

40
C16H20ClNO2
H 3.517 -0.734 -1.880
H 0.216 -3.958 -0.342
H -2.819 -0.794 0.429
H 2.293 1.227 -2.227
C 1.998 -1.913 -0.921
H -0.223 -0.512 0.759
H 0.862 0.372 -2.717
H -1.891 -3.924 0.690
C 1.658 0.381 -1.972
H -1.675 -2.287 1.311
Cl 0.818 -3.052 1.717
C 0.483 -1.880 -0.759
H -1.653 4.928 2.453
H -0.946 3.586 4.419
C -0.040 -0.491 -0.319
C 1.039 0.588 -0.596
C 0.469 1.979 -0.431
H 2.318 -2.927 -1.166
H 2.468 -1.669 0.032
H 2.341 -1.401 -2.988
C 0.058 2.433 0.936
C -1.524 -2.929 0.439
H -0.962 4.144 0.160
H 0.050 -2.094 -1.742
C -0.028 -3.007 0.127
C 2.454 -0.936 -2.008
H -1.670 0.851 -0.851
C -1.068 4.030 2.316
C 0.402 1.756 2.107
H -1.218 -0.281 -2.111
C -0.693 3.602 1.055
H 0.993 0.850 2.073
H 1.822 0.472 0.160
C -1.361 -0.182 -1.032
C -2.526 -1.057 -0.594
O 0.316 2.723 -1.380
O -2.279 -2.455 -0.653
N 0.053 2.161 3.331
H -3.381 -0.879 -1.244
C -0.671 3.278 3.419
SMILES: O=C(c1cccnc1)[C@@H]1CCC[C@@H]2[C@@H]1CCOC[C@@H]2Cl